Calculated isomers of C7H13NO2 (gas phase, 298.15 K, machine-learned potential, ±0.009 eV)

| isomer | enthalpy above the lowest of these (eV) |
| --- | --- |
| C/C(=C\CC(=O)O)N(C)C | 0.000 |
| C/C(=C/CC(=O)O)N(C)C | 0.024 |